## Calculated tautomers (gas phase, 298.15 K, from a machine-learned potential, ±0.5 kcal/mol)

| tautomer A | tautomer B | ΔH (A to B) (kcal/mol) | ΔG (A to B) (kcal/mol) |
| --- | --- | --- | --- |
| NCC1=CN=C2C=C(S)CC=C12 | NCc1c[nH]c2cc(S)ccc12 | -29.1 | -29.5 |
| NCC1=CNC2=CC(=S)C=CC12 | NCc1c[nH]c2cc(S)ccc12 | -34.6 | -35.6 |
| NCC1=CN=C2CC(S)=CC=C12 | NCc1c[nH]c2cc(S)ccc12 | -31.0 | -30.6 |
| NCc1c[nH]c2c1=CCC(=S)C=2 | NCc1c[nH]c2cc(S)ccc12 | -26.5 | -27.0 |